Conformers of CCOc1cc(C(=O)O[C@H]2NCCCCS2)on1 (calculated, isolated molecules, atoms numbered as in the SMILES, hydrogens last, machine-learned potential, ±0.004 eV):

conformer,shape,energy above the lowest (eV)
1,C1-C2-O3-C4 -178°; C2-O3-C4-C5 -179°; C5-C6-C7-O8 -177°; C6-C7-O9-C10 -180°; C7-O9-C10-N11 73°,0.000
2,C1-C2-O3-C4 -79°; C2-O3-C4-C5 179°; C5-C6-C7-O8 178°; C6-C7-O9-C10 180°; C7-O9-C10-N11 71°,0.022
3,C1-C2-O3-C4 -180°; C2-O3-C4-C5 180°; C5-C6-C7-O8 2°; C6-C7-O9-C10 -178°; C7-O9-C10-N11 71°,0.072
4,C1-C2-O3-C4 -80°; C2-O3-C4-C5 179°; C5-C6-C7-O8 176°; C6-C7-O9-C10 -179°; C7-O9-C10-N11 145°,0.112
5,C1-C2-O3-C4 -79°; C2-O3-C4-C5 178°; C5-C6-C7-O8 0°; C6-C7-O9-C10 179°; C7-O9-C10-N11 164°,0.117